## Enthalpies of isomers, computed (isolated molecules, 298.15 K)

### C7H4N6O (±0.6 kcal/mol)

isomer	relative enthalpy (kcal/mol)
C#Cn1nnc(Oc2cccnn2)n1	30.9
Nc1nnncc1C#Cc1cnno1	24.6
C#Cn1cnnc1C(=O)c1cn[nH]n1	0.0

### C8H13BN4O3S (±0.3 kcal/mol)

isomer	relative enthalpy (kcal/mol)
N[C@H]1OC[C@H](Sc2cnncn2)C[C@@H]1B(O)O	3.2
N[C@H]1OC[C@H](Sc2cnncn2)C[C@H]1B(O)O	3.6
N[C@H]1OC[C@@H](Sc2cnncn2)C[C@H]1B(O)O	3.3
N[C@H]1OC[C@@H](Sc2cnncn2)C[C@@H]1B(O)O	0.0

### C6H11Br (±0.17 kcal/mol)

isomer	relative enthalpy (kcal/mol)
CC(C)[C@H]1C[C@H]1Br	0.4
CC(C)[C@H]1C[C@@H]1Br	0.0

### C3H3NO4 (±0.4 kcal/mol)

isomer	relative enthalpy (kcal/mol)
O=C=C(O)C[N+](=O)[O-]	15.4
O=C1OC[C@H]1[N+](=O)[O-]	0.0

### C19H30N2 (±0.9 kcal/mol)

isomer	relative enthalpy (kcal/mol)
c1cnn(CC[C@H]2CC[C@H]3CCC[C@H]4CCCC[C@@]43C2)c1	0.0
CC[C@]12CC[C@@H](CN)[C@H]1CCN[C@H]2CCc1ccccc1	6.3

### C4H7ClS (±0.16 kcal/mol)

isomer	relative enthalpy (kcal/mol)
CS/C=C/CCl	0.5
CS/C=C\CCl	0.0

### C8H14O2 (±0.2 kcal/mol)

isomer	relative enthalpy (kcal/mol)
OC[C@H]1C[C@H]2CCC[C@@H]2O1	11.9
OC[C@H]1C[C@H]2CCC[C@H]2O1	1.0
OC[C@H]1C[C@@H]2CCC[C@H]2O1	11.5
OC[C@H]1C[C@@H]2CCC[C@@H]2O1	0.0

### C8H13PS (±0.5 kcal/mol)

isomer	relative enthalpy (kcal/mol)
CCc1ccc(P(C)C)s1	0.0
CP(C)/C=C/C=C/C=C/S	32.3